Conformers, calculated (isolated molecules, atoms numbered as in the SMILES, hydrogens last, from a machine-learned potential, ±0.4 kJ/mol)

**C=C/C=C/OC(C)=O**

conformer: shape | relative energy (kJ/mol)
1: C1-C2-C3-C4 180°; C3-C4-O5-C6 180°; C4-O5-C6-C7 179° | 0.00
2: C1-C2-C3-C4 34°; C3-C4-O5-C6 179°; C4-O5-C6-C7 179° | 12.51
3: C1-C2-C3-C4 180°; C3-C4-O5-C6 0°; C4-O5-C6-C7 180° | 13.92
4: C1-C2-C3-C4 -39°; C3-C4-O5-C6 -2°; C4-O5-C6-C7 -177° | 26.11
5: C1-C2-C3-C4 180°; C3-C4-O5-C6 -152°; C4-O5-C6-C7 4° | 27.89

16
C=C/C=C/OC(C)=O conformer 1, 0.00 kJ/mol
C -0.3800 0.0396 3.7223
C -0.7858 0.2067 2.4580
C 0.0549 -0.0489 1.3047
C -0.3857 0.1274 0.0579
O 0.4567 -0.1307 -1.0014
C -0.0466 0.0595 -2.2536
C 0.9970 -0.2523 -3.2791
O -1.1673 0.4270 -2.4709
H 0.6215 -0.3021 3.9464
H -1.0375 0.2407 4.5541
H -1.7948 0.5506 2.2613
H 1.0684 -0.3937 1.4667
H -1.3755 0.4649 -0.2092
H 0.5834 -0.1057 -4.2697
H 1.8575 0.3964 -3.1295
H 1.3338 -1.2794 -3.1578

16
C=C/C=C/OC(C)=O conformer 2, 12.51 kJ/mol
C -1.5474 1.8466 -2.2249
C -0.7412 2.3166 -1.2680
C -0.2548 1.5404 -0.1266
C 0.0247 0.2403 -0.2094
O 0.4561 -0.4332 0.9150
C 0.7054 -1.7656 0.7772
C 1.1941 -2.3353 2.0715
O 0.5485 -2.3696 -0.2473
H -1.9380 0.8387 -2.1879
H -1.8405 2.4666 -3.0588
H -0.4180 3.3496 -1.3166
H -0.0925 2.0493 0.8149
H -0.0426 -0.3548 -1.1066
H 2.1358 -1.8619 2.3426
H 0.4780 -2.1231 2.8620
H 1.3324 -3.4045 1.9628

16
C=C/C=C/OC(C)=O conformer 3, 13.92 kJ/mol
C -2.9879 -0.4254 1.8317
C -2.4101 -0.3316 0.6286
C -0.9833 -0.1316 0.4383
C -0.4914 -0.0531 -0.8037
O 0.8063 0.1268 -1.2354
C 1.8601 0.2601 -0.3869
C 3.1206 0.4275 -1.1805
O 1.7823 0.2451 0.8094
H -2.4032 -0.3526 2.7387
H -4.0518 -0.5759 1.9323
H -3.0223 -0.4086 -0.2635
H -0.3490 -0.0511 1.3045
H -1.1322 -0.1340 -1.6695
H 3.9604 0.5182 -0.5016
H 3.2570 -0.4288 -1.8373
H 3.0445 1.3150 -1.8053

16
C=C/C=C/OC(C)=O conformer 4, 26.11 kJ/mol
C 0.7856 -2.0364 2.4913
C 0.7268 -2.1964 1.1658
C 0.4751 -1.1224 0.1990
C -0.4211 -0.1714 0.4770
O -0.7905 0.9386 -0.2570
C -0.2296 1.2626 -1.4510
C -0.8144 2.5520 -1.9439
O 0.6085 0.6152 -2.0133
H 0.9489 -2.8782 3.1476
H 0.6898 -1.0589 2.9445
H 0.8887 -3.1838 0.7494
H 1.0044 -1.1321 -0.7381
H -1.0040 -0.1927 1.3856
H -1.9000 2.4949 -1.9408
H -0.4460 2.7515 -2.9433
H -0.5223 3.3575 -1.2728

**C#C[C@H](CN)CO**

1: C2-C3-C4-N5 -61°; C3-C4-N5-H12 -176°; C2-C3-C6-O7 59°; C3-C6-O7-H16 43°; hydrogen bond O7-H···N5 1.99 Å | 0.00
2: C2-C3-C4-N5 -75°; C3-C4-N5-H12 179°; C2-C3-C6-O7 166°; C3-C6-O7-H16 -74° | 2.61
3: C2-C3-C4-N5 -178°; C3-C4-N5-H12 -161°; C2-C3-C6-O7 65°; C3-C6-O7-H16 -60° | 5.24
4: C2-C3-C4-N5 58°; C3-C4-N5-H12 60°; C2-C3-C6-O7 -60°; C3-C6-O7-H16 58° | 5.92
5: C2-C3-C4-N5 -55°; C3-C4-N5-H12 63°; C2-C3-C6-O7 57°; C3-C6-O7-H16 -59° | 6.78

16
C#C[C@H](CN)CO conformer 1, 0.00 kJ/mol
C 1.9295 0.1521 1.7754
C 1.2107 -0.2778 0.9081
C 0.3334 -0.7483 -0.1661
C 0.1800 0.3350 -1.2392
N -0.4292 1.5385 -0.6668
C -1.0232 -1.2270 0.3679
O -1.7356 -0.2441 1.0767
H 2.5589 0.5061 2.5535
H 0.8096 -1.6103 -0.6419
H -0.4861 -0.0459 -2.0141
H 1.1555 0.5239 -1.6968
H -0.5908 2.2291 -1.3865
H 0.2087 1.9502 0.0046
H -0.8677 -2.0620 1.0493
H -1.6008 -1.5940 -0.4897
H -1.6527 0.5744 0.5658

16
C#C[C@H](CN)CO conformer 2, 2.61 kJ/mol
C -1.8645 0.2652 2.0210
C -1.1060 0.5299 1.1213
C -0.1489 0.7875 0.0442
C -0.4373 -0.0958 -1.1726
N -0.0055 -1.4689 -0.9109
C 1.2794 0.5623 0.5756
O 2.2259 0.4840 -0.4657
H -2.5421 0.0574 2.8112
H -0.2504 1.8268 -0.2737
H 0.1446 0.2844 -2.0102
H -1.4964 -0.0067 -1.4294
H -0.2167 -2.0589 -1.7041
H -0.5222 -1.8459 -0.1249
H 1.2932 -0.3437 1.1830
H 1.5643 1.3984 1.2105
H 2.0826 -0.3759 -0.8751

16
C#C[C@H](CN)CO conformer 3, 5.24 kJ/mol
C -2.1507 -1.2477 -1.3403
C -1.3850 -0.4481 -0.8608
C -0.4246 0.4535 -0.2217
C 0.9877 0.1743 -0.7478
N 1.9537 1.0412 -0.0803
C -0.5108 0.2997 1.2977
O -0.1147 -0.9872 1.7330
H -2.8338 -1.9289 -1.7834
H -0.6819 1.4875 -0.4616
H 1.0036 0.3929 -1.8145
H 1.1996 -0.8908 -0.6263
H 2.8046 1.0931 -0.6222
H 2.2100 0.6485 0.8160
H -1.5262 0.5314 1.6275
H 0.1692 1.0067 1.7665
H -0.7007 -1.6261 1.3182

16
C#C[C@H](CN)CO conformer 4, 5.92 kJ/mol
C -0.0015 2.3766 -0.5841
C 0.1316 1.2472 -0.1809
C 0.2360 -0.1238 0.3207
C 0.0625 -1.1397 -0.8193
N 1.0024 -1.0264 -1.9205
C -0.8047 -0.3505 1.4174
O -0.6450 0.5277 2.5109
H -0.1045 3.3692 -0.9471
H 1.2277 -0.2525 0.7633
H -0.9469 -1.0444 -1.2222
H 0.1460 -2.1423 -0.3975
H 1.9509 -1.1454 -1.5891
H 0.9498 -0.0999 -2.3248
H -0.6916 -1.3571 1.8166
H -1.8062 -0.2638 0.9843
H -0.7064 1.4252 2.1724

**COC(=O)[C@H](F)Cc1ccc([N+](=O)[O-])cc1**

1: C1-O2-C3-O4 -1°; O2-C3-C5-F6 6°; C3-C5-C7-C8 57°; C5-C7-C8-C9 -95°; C10-C11-N12-O13 -179° | 0.00
2: C1-O2-C3-O4 1°; O2-C3-C5-F6 -178°; C3-C5-C7-C8 49°; C5-C7-C8-C9 -104°; C10-C11-N12-O13 179° | 3.28
3: C1-O2-C3-O4 2°; O2-C3-C5-F6 -131°; C3-C5-C7-C8 -58°; C5-C7-C8-C9 94°; C10-C11-N12-O13 -180° | 4.23
4: C1-O2-C3-O4 1°; O2-C3-C5-F6 8°; C3-C5-C7-C8 -173°; C5-C7-C8-C9 93°; C10-C11-N12-O13 1° | 4.73
5: C1-O2-C3-O4 1°; O2-C3-C5-F6 -162°; C3-C5-C7-C8 -176°; C5-C7-C8-C9 -81°; C10-C11-N12-O13 1° | 5.50

**c1ccc(O[C@]23CCCCC[C@H]2CCCSCO3)nc1**

1: C3-C4-O5-C6 179°; C4-O5-C6-C7 -56° | 0.00
2: C3-C4-O5-C6 -177°; C4-O5-C6-C7 -59° | 4.26
3: C3-C4-O5-C6 157°; C4-O5-C6-C7 -51° | 6.79
4: C3-C4-O5-C6 180°; C4-O5-C6-C7 -55° | 9.03
5: C3-C4-O5-C6 -45°; C4-O5-C6-C7 -43° | 11.71

**c1ccc(O[C@]23CCCCC[C@@H]2CCCSCO3)nc1**

1: C3-C4-O5-C6 -27°; C4-O5-C6-C7 -50° | 0.00
2: C3-C4-O5-C6 -31°; C4-O5-C6-C7 -45° | 5.42
3: C3-C4-O5-C6 -39°; C4-O5-C6-C7 -44° | 7.20
4: C3-C4-O5-C6 45°; C4-O5-C6-C7 -76° | 8.14
5: C3-C4-O5-C6 -44°; C4-O5-C6-C7 -40° | 9.13

**C(=N/[C@H]1CCCNC1)/[C@@H]1C[C@H]2SCCC[C@@H]2CS1**

1: C1-N2-C3-C4 120°; N2-C1-C9-C10 -158° | 0.00
2: C1-N2-C3-C4 95°; N2-C1-C9-C10 -154° | 2.90
3: C1-N2-C3-C4 124°; N2-C1-C9-C10 -164° | 3.10
4: C1-N2-C3-C4 122°; N2-C1-C9-C10 -78° | 16.79
5: C1-N2-C3-C4 167°; N2-C1-C9-C10 -36° | 16.82